Effects of one substituent (computed, gas phase, 298.15 K, ±0.5 kcal/mol)

Bond dissociation enthalpy:

substituent: molecule, product, bond dissociation enthalpy (kcal/mol)
bromo: OCC(CBr)OC(F)(F)F, [CH2]O + FC(F)(F)O[CH]CBr, 84.6
H: CC(CO)OC(F)(F)F, C[CH]OC(F)(F)F + [CH2]O, 86.8
trifluoromethyl: OCC(CC(F)(F)F)OC(F)(F)F, [CH2]O + FC(F)(F)C[CH]OC(F)(F)F, 86.8
vinyl: C=CCC(CO)OC(F)(F)F, C=CC[CH]OC(F)(F)F + [CH2]O, 87.4
carbamoyl: NC(=O)CC(CO)OC(F)(F)F, NC(=O)C[CH]OC(F)(F)F + [CH2]O, 87.6
4-cyanophenyl: N#Cc1ccc(CC(CO)OC(F)(F)F)cc1, N#Cc1ccc(C[CH]OC(F)(F)F)cc1 + [CH2]O, 88.3
aminomethyl: NCCC(CO)OC(F)(F)F, NCC[CH]OC(F)(F)F + [CH2]O, 89.1

4-fluorophenyl: COCC(N)C(=O)NCc1ccc(F)cc1, COC[C](N)C(=O)NCc1ccc(F)cc1 + [H], 82.0
4-chlorophenyl: COCC(N)C(=O)NCc1ccc(Cl)cc1, COC[C](N)C(=O)NCc1ccc(Cl)cc1 + [H], 82.3
H: CNC(=O)C(N)COC, CNC(=O)[C](N)COC + [H], 84.3
hydroxymethyl: COCC(N)C(=O)NCCO, COC[C](N)C(=O)NCCO + [H], 84.6
carboxy: COCC(N)C(=O)NCC(=O)O, COC[C](N)C(=O)NCC(=O)O + [H], 85.6
dimethylphosphino: COCC(N)C(=O)NCP(C)C, COC[C](N)C(=O)NCP(C)C + [H], 86.1
dimethylamino: COCC(N)C(=O)NCN(C)C, COC[C](N)C(=O)NCN(C)C + [H], 86.6

Proton affinity:

substituent: molecule, product, proton affinity (kcal/mol)
nitro: O=[N+]([O-])c1coc(Cl)n1, O=[N+]([O-])c1coc(Cl)[nH+]1, 191.7
trifluoromethyl: FC(F)(F)c1coc(Cl)n1, FC(F)(F)c1coc(Cl)[nH+]1, 195.8
methylsulfonyl: CS(=O)(=O)c1coc(Cl)n1, CS(=O)(=O)c1coc(Cl)[nH+]1, 199.2
chloro: Clc1coc(Cl)n1, Clc1coc(Cl)[nH+]1, 200.7
formyl: O=Cc1coc(Cl)n1, O=Cc1coc(Cl)[nH+]1, 202.0
carbamoyl: NC(=O)c1coc(Cl)n1, NC(=O)c1coc(Cl)[nH+]1, 203.9
acetyl: CC(=O)c1coc(Cl)n1, CC(=O)c1coc(Cl)[nH+]1, 205.8
ethynyl: C#Cc1coc(Cl)n1, C#Cc1coc(Cl)[nH+]1, 205.9
H: Clc1ncco1, Clc1[nH+]cco1, 206.1
acetoxy: CC(=O)Oc1coc(Cl)n1, CC(=O)Oc1coc(Cl)[nH+]1, 207.0
methoxycarbonyl: COC(=O)c1coc(Cl)n1, COC(=O)c1coc(Cl)[nH+]1, 207.8
vinyl: C=Cc1coc(Cl)n1, C=Cc1coc(Cl)[nH+]1, 208.4
amino: Nc1coc(Cl)n1, Nc1coc(Cl)[nH+]1, 208.6
methylthio: CSc1coc(Cl)n1, CSc1coc(Cl)[nH+]1, 208.7
methyl: Cc1coc(Cl)n1, Cc1coc(Cl)[nH+]1, 210.2
ethyl: CCc1coc(Cl)n1, CCc1coc(Cl)[nH+]1, 211.2
phenyl: Clc1nc(-c2ccccc2)co1, Clc1[nH+]c(-c2ccccc2)co1, 211.2
isopropyl: CC(C)c1coc(Cl)n1, CC(C)c1coc(Cl)[nH+]1, 212.1
aminomethyl: NCc1coc(Cl)n1, NCc1coc(Cl)[nH+]1, 215.0
benzyl: Clc1nc(Cc2ccccc2)co1, Clc1[nH+]c(Cc2ccccc2)co1, 215.0